Binding of pairs of molecules, calculated (gas phase, best geometry found, against the relaxed molecules far apart, from a machine-learned potential, ±0.004 eV)

| pair | binding energy (eV) |
| --- | --- |
| CSC(C)=S with methylamine (CN) | 0.193 |